Proton affinities, calculated (isolated molecules, 298.15 K, from a machine-learned potential, ±0.5 kcal/mol)

CCc1ncc(CN)cn1

ion formed,atom,proton affinity (kcal/mol)
CCc1ncc(CN)c[nH+]1,N,225.4
CCc1ncc(C[NH3+])cn1,N,213.4

CCc1ncc(CO)cn1

ion formed,atom,proton affinity (kcal/mol)
CCc1ncc(CO)c[nH+]1,N,223.8
CCc1ncc(C[OH2+])cn1,O,183.9

CCc1ncc(Cl)cn1

ion formed,atom,proton affinity (kcal/mol)
CCc1ncc(Cl)c[nH+]1,N,213.7

CCc1ncc(N(C)C)cn1

ion formed,atom,proton affinity (kcal/mol)
CCc1ncc(N(C)C)c[nH+]1,N,229.3
CCc1ncc([NH+](C)C)cn1,N,216.1

CCc1ncc(SC)cn1

ion formed,atom,proton affinity (kcal/mol)
CCc1ncc(SC)c[nH+]1,N,221.9
CCc1ncc([SH+]C)cn1,S,192.8

CN(C)c1cnc(C#N)nc1

ion formed,atom,proton affinity (kcal/mol)
CN(C)c1cnc(C#N)[nH+]c1,N,212.1
CN(C)c1cnc(C#[NH+])nc1,N,202.2
C[NH+](C)c1cnc(C#N)nc1,N,202.0

CN(C)c1cnc(C(=O)O)nc1

ion formed,atom,proton affinity (kcal/mol)
CN(C)c1cnc(C(=O)O)[nH+]c1,N,224.0
CN(C)c1cnc(C(O)=[OH+])nc1,O,218.0
C[NH+](C)c1cnc(C(=O)O)nc1,N,205.1
CN(C)c1cnc(C(=O)[OH2+])nc1,O,193.6

CN(C)c1cnc(C(F)(F)F)nc1

ion formed,atom,proton affinity (kcal/mol)
CN(C)c1cnc(C(F)(F)F)[nH+]c1,N,216.4
C[NH+](C)c1cnc(C(F)(F)F)nc1,N,204.8